## Computed bond lengths and angles (isolated molecules, atoms numbered as in the SMILES, hydrogens last)

### C#C[C@H](N)C(=O)OCC(N)=O

bond,length (Å)
C1#C2,1.205
C2-C3,1.468
C3-N4,1.446
C3-C5,1.534
C5=O6,1.198
C5-O7,1.345
O7-C8,1.432
C8-C9,1.519
C9-N10,1.350
C9=O11,1.214

angle,value (degrees)
C1-C2-C3,177.8
C2-C3-N4,110.8
C2-C3-C5,107.7
N4-C3-C5,114.1
C3-C5-O6,124.5
C3-C5-O7,110.2
O6-C5-O7,125.3
C5-O7-C8,116.3
O7-C8-C9,112.7
C8-C9-N10,116.2
C8-C9-O11,119.3
N10-C9-O11,124.5

### C#CCC(C)(C)C(N)=O

bond,length (Å)
C1#C2,1.205
C2-C3,1.461
C3-C4,1.541
C4-C5,1.529
C4-C6,1.524
C4-C7,1.533
C7-N8,1.359
C7=O9,1.217

angle,value (degrees)
C1-C2-C3,178.2
C2-C3-C4,113.1
C3-C4-C5,108.3
C3-C4-C6,110.4
C3-C4-C7,106.8
C5-C4-C6,109.8
C5-C4-C7,107.0
C6-C4-C7,114.3
C4-C7-N8,117.4
C4-C7-O9,120.6
N8-C7-O9,121.9

### N#C[C@]1(Br)C[C@H](CNc2nnno2)[C@@]1(NO)C(=O)Oc1nnsn1

bond,length (Å)
N1#C2,1.157
C2-C3,1.451
C3-Br4,1.942
C3-C5,1.543
C5-C6,1.543
C6-C7,1.528
C7-N8,1.456
N8-C9,1.333
C9:N10,1.316
N10:N11,1.365
N11:N12,1.239
N12:O13,1.463
C6-C14,1.546
C14-N15,1.448
N15-O16,1.429
C14-C17,1.515
C17=O18,1.191
C17-O19,1.371
O19-C20,1.358
C20:N21,1.362
N21:N22,1.293
N22:S23,1.659
S23:N24,1.616
C14-C3,1.566
N24:C20,1.309
O13:C9,1.319

angle,value (degrees)
N1-C2-C3,177.8
C2-C3-Br4,108.4
C2-C3-C5,118.3
C2-C3-C14,117.0
Br4-C3-C5,111.6
Br4-C3-C14,112.2
C5-C3-C14,88.2
C3-C5-C6,88.8
C5-C6-C7,119.6
C5-C6-C14,88.9
C7-C6-C14,120.9
C6-C7-N8,114.9
C7-N8-C9,124.2
N8-C9-N10,127.9

### C#CCc1ccc(C(C)(C)C)cc1

bond,length (Å)
C1#C2,1.205
C2-C3,1.460
C3-C4,1.515
C4:C5,1.391
C5:C6,1.391
C6:C7,1.395
C7-C8,1.525
C8-C9,1.533
C8-C10,1.527
C8-C11,1.533
C7:C12,1.398
C12:C13,1.389
C13:C4,1.391

angle,value (degrees)
C1-C2-C3,179.7
C2-C3-C4,114.6
C3-C4-C5,119.2
C3-C4-C13,122.5
C5-C4-C13,118.2
C4-C5-C6,121.1
C5-C6-C7,121.2
C6-C7-C8,122.9
C6-C7-C12,117.2
C8-C7-C12,119.8
C7-C8-C9,109.4
C7-C8-C10,112.2
C7-C8-C11,109.4
C9-C8-C10,108.3